## Conformers, calculated (gas phase, atoms numbered as in the SMILES, hydrogens last, machine-learned potential, ±0.004 eV)

### CC(=O)N[C@@H]1[C@@H](CCc2cccc3nccnc23)[C@]2(Br)NCC[C@@H]12

| conformer | shape | ΔE (eV) |
| --- | --- | --- |
| 1 | C1-C2-N4-C5 180°; C2-N4-C5-C6 -112°; C5-C6-C7-C8 -173°; C6-C7-C8-C9 -60°; C7-C8-C9-C10 106° | 0.000 |
| 2 | C1-C2-N4-C5 178°; C2-N4-C5-C6 -81°; C5-C6-C7-C8 166°; C6-C7-C8-C9 60°; C7-C8-C9-C10 61° | 0.054 |
| 3 | C1-C2-N4-C5 -179°; C2-N4-C5-C6 -125°; C5-C6-C7-C8 173°; C6-C7-C8-C9 61°; C7-C8-C9-C10 -101° | 0.067 |
| 4 | C1-C2-N4-C5 -179°; C2-N4-C5-C6 51°; C5-C6-C7-C8 -87°; C6-C7-C8-C9 -73°; C7-C8-C9-C10 98° | 0.077 |
| 5 | C1-C2-N4-C5 -178°; C2-N4-C5-C6 -131°; C5-C6-C7-C8 176°; C6-C7-C8-C9 177°; C7-C8-C9-C10 -99° | 0.129 |

### CC(=O)N[C@@H]1[C@@H]2CCN[C@]2(Br)[C@H]1CCc1cccc2nccnc12

| conformer | shape | ΔE (eV) |
| --- | --- | --- |
| 1 | C1-C2-N4-C5 -176°; C2-N4-C5-C6 -136°; C10-C12-C13-C14 166°; C12-C13-C14-C15 49°; C13-C14-C15-C16 -109° | 0.000 |
| 2 | C1-C2-N4-C5 -176°; C2-N4-C5-C6 -129°; C10-C12-C13-C14 173°; C12-C13-C14-C15 -177°; C13-C14-C15-C16 102° | 0.081 |
| 3 | C1-C2-N4-C5 174°; C2-N4-C5-C6 -95°; C10-C12-C13-C14 -86°; C12-C13-C14-C15 -56°; C13-C14-C15-C16 106° | 0.092 |
| 4 | C1-C2-N4-C5 -8°; C2-N4-C5-C6 -91°; C10-C12-C13-C14 -175°; C12-C13-C14-C15 -60°; C13-C14-C15-C16 103° | 0.102 |
| 5 | C1-C2-N4-C5 176°; C2-N4-C5-C6 -94°; C10-C12-C13-C14 173°; C12-C13-C14-C15 -178°; C13-C14-C15-C16 -2° | 0.127 |

### C=C[C@@H](S/C=C/c1ccc(C#N)cc1)C(C)(C)C

| conformer | shape | ΔE (eV) |
| --- | --- | --- |
| 1 | C1-C2-C3-S4 113°; C2-C3-S4-C5 -65°; C3-S4-C5-C6 -158°; C5-C6-C7-C8 -169°; C2-C3-C15-C16 55° | 0.000 |
| 2 | C1-C2-C3-S4 113°; C2-C3-S4-C5 -64°; C3-S4-C5-C6 -151°; C5-C6-C7-C8 18°; C2-C3-C15-C16 57° | 0.002 |
| 3 | C1-C2-C3-S4 113°; C2-C3-S4-C5 -66°; C3-S4-C5-C6 151°; C5-C6-C7-C8 -18°; C2-C3-C15-C16 -65° | 0.024 |
| 4 | C1-C2-C3-S4 -17°; C2-C3-S4-C5 -67°; C3-S4-C5-C6 -160°; C5-C6-C7-C8 13°; C2-C3-C15-C16 -69° | 0.078 |
| 5 | C1-C2-C3-S4 121°; C2-C3-S4-C5 -142°; C3-S4-C5-C6 172°; C5-C6-C7-C8 164°; C2-C3-C15-C16 -59° | 0.099 |

### C=C[C@@H](S/C=C\c1ccc(C#N)cc1)C(C)(C)C

| conformer | shape | ΔE (eV) |
| --- | --- | --- |
| 1 | C1-C2-C3-S4 116°; C2-C3-S4-C5 -67°; C3-S4-C5-C6 -166°; C5-C6-C7-C8 160°; C2-C3-C15-C16 175° | 0.000 |
| 2 | C1-C2-C3-S4 117°; C2-C3-S4-C5 -63°; C3-S4-C5-C6 180°; C5-C6-C7-C8 11°; C2-C3-C15-C16 58° | 0.005 |
| 3 | C1-C2-C3-S4 114°; C2-C3-S4-C5 -62°; C3-S4-C5-C6 -47°; C5-C6-C7-C8 148°; C2-C3-C15-C16 -65° | 0.093 |

### COC(=O)c1ncoc1N(C)C

| conformer | shape | ΔE (eV) |
| --- | --- | --- |
| 1 | C1-O2-C3-O4 -1°; O2-C3-C5-N6 -9°; O8-C9-N10-C11 139° | 0.000 |
| 2 | C1-O2-C3-O4 2°; O2-C3-C5-N6 19°; O8-C9-N10-C11 44° | 0.038 |
| 3 | C1-O2-C3-O4 0°; O2-C3-C5-N6 171°; O8-C9-N10-C11 125° | 0.113 |
| 4 | C1-O2-C3-O4 -2°; O2-C3-C5-N6 157°; O8-C9-N10-C11 158° | 0.146 |

### C[Si](C)(CN)c1nc2c(NN)cccc2[nH]1

| conformer | shape | ΔE (eV) |
| --- | --- | --- |
| 1 | C1-Si2-C4-N5 62°; Si2-C4-N5-H25 -66°; C1-Si2-C6-N7 89°; C8-C9-N10-N11 157°; C9-N10-N11-H28 83°; hydrogen bond N16-H···N5 2.18 Å | 0.000 |
| 2 | C1-Si2-C4-N5 63°; Si2-C4-N5-H25 -65°; C1-Si2-C6-N7 85°; C8-C9-N10-N11 42°; C9-N10-N11-H28 39°; hydrogen bond N16-H···N5 2.17 Å | 0.068 |
| 3 | C1-Si2-C4-N5 -179°; Si2-C4-N5-H25 -180°; C1-Si2-C6-N7 140°; C8-C9-N10-N11 -158°; C9-N10-N11-H28 34° | 0.135 |